Computed geometry and vibrations of N#CCC/C=C\B(O)O, C5H8BNO2 (gas phase, Å, at the energy minimum):

17
N#CCC/C=C\B(O)O C5H8BNO2
N -0.3955 1.4912 2.2716
C 0.5077 0.8426 1.9538
C 1.5752 -0.0315 1.4731
C 1.1127 -0.7719 0.2060
C 0.9023 0.1679 -0.9431
C -0.2801 0.4889 -1.4826
B -1.6907 -0.0503 -1.0512
O -2.4504 -0.6501 -2.0101
O -2.2121 0.0564 0.2009
H 1.8298 -0.7339 2.2655
H 2.4563 0.5755 1.2665
H 1.8847 -1.4990 -0.0491
H 0.2011 -1.3255 0.4296
H 1.8097 0.6050 -1.3504
H -0.2530 1.1607 -2.3352
H -3.3085 -0.9045 -1.6628
H -1.6892 0.5784 0.8176

Frequencies (harmonic, cm-1): 55, 86, 105, 134, 194, 218, 332, 366, 422, 430, 528, 575, 600, 682, 700, 744, 789, 836, 879, 986, 1019, 1030, 1037, 1057, 1070, 1186, 1242, 1265, 1319, 1355, 1367, 1416, 1453, 1481, 1497, 1683, 2294, 3053, 3067, 3102, 3118, 3124, 3145, 3792, 3849
Zero-point energy: 3.638 eV
Entropy at 298.15 K (vibrations below 60 cm^-1 counted as 60): 402.1 J/(mol K)
Rotational constants (GHz): 2.529, 1.114, 0.875